Enthalpies of isomers of C15H8BrF3N2O2, computed (gas phase, 298.15 K, from a machine-learned potential, ±0.3 kcal/mol)

isomer: ΔH relative to the lowest isomer listed (kcal/mol)
FC(F)(F)O/C(=C\c1ccc2onnc2c1)c1cccc(Br)c1: 0.0
FC(F)(F)O/C(=C/c1ccc2onnc2c1)c1cccc(Br)c1: 1.0